# Reaction energies, computed (gas phase, 298.15 K, ±0.04 eV)

| reaction | type | heat of reaction (eV) |
| --- | --- | --- |
| CC(C)(C)C1CCN(C(=O)O)C(=O)C1 + CN -> CNC(=O)N1CCC(C(C)(C)C)CC1=O + O | condensation of the acid with methylamine | -0.296 |
| CC(C)(C)C1CCN(CN)C(=O)C1 + ClCl -> CC(C)(C)C1CCN(CN)C(=O)C1Cl + Cl | chlorination of a saturated carbon | -1.114 |
| CC(C)(C)C1CCN(Cc2ccccc2)C(=O)C1 + ClCl -> CC(C)(C)C1CCN(Cc2cccc(Cl)c2)C(=O)C1 + Cl | chlorination of the aromatic ring | -1.285 |